**Calculated vibrations (isolated molecules, harmonic)**

CS[C@@H](O)/C=C\NC(C)=O, C6H11NO2S:

Harmonic vibrations (cm^-1): 24, 32, 64, 88, 128, 134, 147, 225, 250, 268, 325, 392, 428, 454, 507, 588, 624, 686, 701, 744, 758, 791, 912, 981, 988, 991, 997, 1010, 1058, 1059, 1170, 1241, 1262, 1298, 1304, 1355, 1383, 1406, 1435, 1472, 1480, 1491, 1495, 1528, 1726, 1762, 3032, 3052, 3057, 3138, 3145, 3153, 3154, 3200, 3222, 3621, 3818
Zero-point energy: 447 kJ/mol
Entropy at 298.15 K (vibrations below 60 cm^-1 counted as 60): 461.8 J/(mol K)
Rotational constants (GHz): 2.212, 0.543, 0.540

CS[C@@H](O)/C=C/[N+](=O)[O-], C4H7NO3S:

Harmonic vibrations (cm^-1): 42, 69, 99, 144, 159, 164, 236, 273, 322, 358, 430, 539, 618, 675, 726, 770, 783, 879, 951, 979, 985, 992, 1014, 1144, 1206, 1260, 1293, 1303, 1358, 1392, 1408, 1475, 1492, 1589, 1709, 3025, 3057, 3154, 3157, 3212, 3276, 3827
Zero-point energy: 308 kJ/mol
Entropy at 298.15 K (vibrations below 60 cm^-1 counted as 60): 420.6 J/(mol K)
Rotational constants (GHz): 2.672, 0.685, 0.643

CS[C@@H](O)/C=C\c1cccs1, C8H10OS2:

Harmonic vibrations (cm^-1): 38, 54, 80, 113, 142, 151, 200, 213, 289, 305, 391, 417, 443, 520, 554, 591, 609, 707, 715, 738, 761, 775, 821, 865, 872, 926, 978, 980, 982, 1034, 1064, 1094, 1101, 1146, 1211, 1230, 1279, 1296, 1352, 1394, 1416, 1439, 1474, 1478, 1494, 1565, 1679, 3049, 3082, 3139, 3155, 3157, 3174, 3207, 3224, 3255, 3803
Zero-point energy: 426 kJ/mol
Entropy at 298.15 K (vibrations below 60 cm^-1 counted as 60): 456.3 J/(mol K)
Rotational constants (GHz): 1.676, 0.443, 0.385

CS/C=C\[C@@H](N)O, C4H9NOS:

Harmonic vibrations (cm^-1): 38, 39, 128, 160, 213, 237, 292, 365, 398, 492, 560, 637, 714, 739, 772, 876, 944, 957, 978, 1006, 1056, 1128, 1170, 1250, 1292, 1339, 1363, 1419, 1444, 1478, 1492, 1646, 1656, 3007, 3052, 3143, 3155, 3164, 3190, 3494, 3586, 3825
Zero-point energy: 346 kJ/mol
Entropy at 298.15 K (vibrations below 60 cm^-1 counted as 60): 392.8 J/(mol K)
Rotational constants (GHz): 5.416, 1.037, 0.947